# Computed isomers of C10H15Cl (gas phase, 298.15 K, ±0.2 kcal/mol)

isomer,ΔH relative to the lowest isomer listed (kcal/mol)
Cl[C@@H]1C=CCC[C@@H]1C1CCC1,0.0
Cl[C@@H]1C=CCC[C@H]1C1CCC1,0.4